**Enthalpies of homolysis, calculated (isolated molecules, 298.15 K, some bonds left out, machine-learned potential, ±0.5 kcal/mol)**

CC(C)(CCN)C1CC1

bond: radicals formed; enthalpy of homolysis (kcal/mol)
C-H: CC(C)(CCN)C1[CH]C1 + hydrogen atom, [H]; 108.1
C-H: CC(C)(CCN)[C]1CC1 + hydrogen atom, [H]; 105.4
C-H: [CH2]C(C)(CCN)C1CC1 + hydrogen atom, [H]; 101.3
C-H: CC(C)([CH]CN)C1CC1 + hydrogen atom, [H]; 99.4
N-H: CC(C)(CC[NH])C1CC1 + hydrogen atom, [H]; 99.4
C-C: C[C](C)CCN + [CH]1CC1; 94.1
C-H: CC(C)(C[CH]N)C1CC1 + hydrogen atom, [H]; 91.3
C-N: [CH2]CC(C)(C)C1CC1 + amino radical, [NH2]; 84.6
C-C: methyl radical, [CH3] + C[C](CCN)C1CC1; 83.9
C-C: C[C](C)C1CC1 + [CH2]CN; 83.6
C-C: [CH2]C(C)(C)C1CC1 + [CH2]N; 81.7

O=C(NCC(F)(F)F)OCC(F)(F)F

C-F: O=C(NC[C](F)F)OCC(F)(F)F + fluorine atom, [F]; 127.9
C-F: O=C(NCC(F)(F)F)OC[C](F)F + fluorine atom, [F]; 127.5
N-H: O=C([N]CC(F)(F)F)OCC(F)(F)F + hydrogen atom, [H]; 110.7
C-N: O=[C]OCC(F)(F)F + [NH]CC(F)(F)F; 103.9
C-O: O=[C]NCC(F)(F)F + [O]CC(F)(F)F; 100.4
C-H: O=C(NCC(F)(F)F)O[CH]C(F)(F)F + hydrogen atom, [H]; 100.0
C-N: [NH]C(=O)OCC(F)(F)F + [CH2]C(F)(F)F; 98.3
C-C: [CH2]OC(=O)NCC(F)(F)F + F[C](F)F; 96.6
C-H: O=C(N[CH]C(F)(F)F)OCC(F)(F)F + hydrogen atom, [H]; 95.9
C-C: [CH2]NC(=O)OCC(F)(F)F + F[C](F)F; 93.1
C-O: [O]C(=O)NCC(F)(F)F + [CH2]C(F)(F)F; 89.2

CSN1CCOC([N+](=O)[O-])C1

C-H: CSN1C[CH]OC([N+](=O)[O-])C1 + hydrogen atom, [H]; 99.2
C-H: CSN1[CH]COC([N+](=O)[O-])C1 + hydrogen atom, [H]; 94.6
C-H: [CH2]SN1CCOC([N+](=O)[O-])C1 + hydrogen atom, [H]; 94.4
N-S: C[S] + O=[N+]([O-])C1C[N]CCO1; 62.6
C-S: methyl radical, [CH3] + O=[N+]([O-])C1CN([S])CCO1; 60.1
C-N: CSN1C[CH]OCC1 + O=[N+][O-]; 60.0

CC(=CCN)CO

C-H: CC(=[C]CN)CO + hydrogen atom, [H]; 107.8
O-H: CC(=CCN)C[O] + hydrogen atom, [H]; 107.0
N-H: CC(=CC[NH])CO + hydrogen atom, [H]; 100.6
C-C: methyl radical, [CH3] + NCC=[C]CO; 98.4
C-C: C[C]=CCN + [CH2]O; 96.3
C-C: [CH]=C(C)CO + [CH2]N; 94.8
C-H: [CH2]C(=CCN)CO + hydrogen atom, [H]; 87.1
C-O: [CH2]C(C)=CCN + hydroxyl radical, [OH]; 81.9
C-H: CC(=C[CH]N)CO + hydrogen atom, [H]; 79.1
C-H: CC([CH]O)=CCN + hydrogen atom, [H]; 77.4
C-N: [CH2]C=C(C)CO + amino radical, [NH2]; 71.3

C=CC(N)C(=O)OCCC

C-H: [CH]=CC(N)C(=O)OCCC + hydrogen atom, [H]; 111.8
C-H: C=[C]C(N)C(=O)OCCC + hydrogen atom, [H]; 109.8
N-H: C=CC([NH])C(=O)OCCC + hydrogen atom, [H]; 102.1
C-H: [CH2]CCOC(=O)C(N)C=C + hydrogen atom, [H]; 101.8
C-H: C=CC(N)C(=O)OC[CH]C + hydrogen atom, [H]; 99.8
C-O: C=CC(N)[C]=O + CCC[O]; 99.6
C-H: C=CC(N)C(=O)O[CH]CC + hydrogen atom, [H]; 98.4
C-C: [CH2]COC(=O)C(N)C=C + methyl radical, [CH3]; 90.8
C-C: [CH2]OC(=O)C(N)C=C + ethyl radical, [CH2]C; 90.2
C-C: vinyl radical, [CH]=C + CCCOC(=O)[CH]N; 81.1
C-C: C=C[CH]N + CCCO[C]=O; 70.7
C-H: C=C[C](N)C(=O)OCCC + hydrogen atom, [H]; 69.9
C-N: C=C[CH]C(=O)OCCC + amino radical, [NH2]; 67.8

CCNS(=O)(=O)CS

C-H: [CH2]CNS(=O)(=O)CS + hydrogen atom, [H]; 103.0
N-H: CC[N]S(=O)(=O)CS + hydrogen atom, [H]; 102.1
C-H: C[CH]NS(=O)(=O)CS + hydrogen atom, [H]; 94.1
C-H: CCNS(=O)(=O)[CH]S + hydrogen atom, [H]; 92.7
C-N: ethyl radical, [CH2]C + [NH]S(=O)(=O)CS; 90.5
S-H: CCNS(=O)(=O)C[S] + hydrogen atom, [H]; 88.9
C-C: methyl radical, [CH3] + [CH2]NS(=O)(=O)CS; 85.6
C-S: [CH2]S(=O)(=O)NCC + sulfanyl radical, [SH]; 76.9
N-S: CC[NH] + O=[S](=O)CS; 76.3
C-S: CCN[S](=O)=O + [CH2]S; 67.5

OCC1CCC(F)CC1

C-F: OCC1CC[CH]CC1 + fluorine atom, [F]; 115.6
O-H: [O]CC1CCC(F)CC1 + hydrogen atom, [H]; 104.6
C-H: OCC1C[CH]C(F)CC1 + hydrogen atom, [H]; 100.0
C-H: OCC1[CH]CC(F)CC1 + hydrogen atom, [H]; 99.2
C-H: OCC1CC[C](F)CC1 + hydrogen atom, [H]; 98.4
C-H: OC[C]1CCC(F)CC1 + hydrogen atom, [H]; 97.8
C-H: O[CH]C1CCC(F)CC1 + hydrogen atom, [H]; 95.3
C-O: hydroxyl radical, [OH] + [CH2]C1CCC(F)CC1; 94.3
C-C: [CH2]O + FC1CC[CH]CC1; 86.1

CC(C)COC(=O)C(O)Cc1ccccc1

C-H: CC(C)COC(=O)C(O)Cc1cc[c]cc1 + hydrogen atom, [H]; 113.0
C-H: CC(C)COC(=O)C(O)Cc1[c]cccc1 + hydrogen atom, [H]; 112.7
C-H: CC(C)COC(=O)C(O)Cc1c[c]ccc1 + hydrogen atom, [H]; 112.6
O-H: CC(C)COC(=O)C([O])Cc1ccccc1 + hydrogen atom, [H]; 109.5
C-C: [CH2]C(O)C(=O)OCC(C)C + phenyl radical, [c]1ccccc1; 105.3
C-O: CC(C)C[O] + O=[C]C(O)Cc1ccccc1; 102.8
C-H: [CH2]C(C)COC(=O)C(O)Cc1ccccc1 + hydrogen atom, [H]; 102.3
C-H: CC(C)[CH]OC(=O)C(O)Cc1ccccc1 + hydrogen atom, [H]; 99.1
C-H: C[C](C)COC(=O)C(O)Cc1ccccc1 + hydrogen atom, [H]; 97.4
C-O: [CH2]C(C)C + [O]C(=O)C(O)Cc1ccccc1; 93.2
C-O: CC(C)COC(=O)[CH]Cc1ccccc1 + hydroxyl radical, [OH]; 91.5
C-C: CC(C)CO[C]=O + O[CH]Cc1ccccc1; 91.1
C-H: CC(C)COC(=O)C(O)[CH]c1ccccc1 + hydrogen atom, [H]; 90.4
C-C: isopropyl radical, C[CH]C + [CH2]OC(=O)C(O)Cc1ccccc1; 89.8
C-C: methyl radical, [CH3] + C[CH]COC(=O)C(O)Cc1ccccc1; 88.6
C-H: CC(C)COC(=O)[C](O)Cc1ccccc1 + hydrogen atom, [H]; 84.2
C-C: CC(C)COC(=O)[CH]O + benzyl radical, [CH2]c1ccccc1; 65.5